## Computed proton affinities of CN(CN)N=O (isolated molecules, 298.15 K, from a machine-learned potential, ±1.8 kJ/mol)

| ion formed | atom | proton affinity (kJ/mol) |
| --- | --- | --- |
| CN(C[NH3+])N=O | N | 878.9 |